A distorted molecule, calculated positions (Å) and forces (eV/Å, ±0.009). Atoms in the order of the SMILES, hydrogens last

## CP(C)CCC[S@](C)=O

Energy above the relaxed shape: 1.589 eV

atom	x (Å)	y (Å)	z (Å)	Fx (eV/Å)	Fy (eV/Å)	Fz (eV/Å)
C1	-0.547	-2.331	-2.505	3.563	-5.502	-2.946
P2	0.445	-2.289	-1.058	-0.066	0.771	1.113
C3	2.001	-1.538	-1.682	-0.095	-0.065	-0.175
C4	-0.450	-0.760	-0.544	0.426	0.344	0.960
C5	0.128	-0.149	0.729	-0.180	0.192	0.034
C6	-0.690	1.042	1.206	0.059	-0.024	0.061
S7	0.104	1.786	2.646	-0.058	0.009	-0.003
C8	-1.028	3.170	2.799	-0.005	0.012	-0.010
O9	1.394	2.343	2.172	0.040	0.009	-0.013
H10	-0.389	-1.683	-3.293	-0.247	2.052	-1.153
H11	-1.432	-2.873	-2.486	-2.017	-0.231	0.385
H12	0.096	-3.387	-3.195	-1.458	2.518	1.721
H13	2.582	-2.302	-2.197	0.000	0.001	-0.019
H14	1.806	-0.715	-2.371	0.012	0.008	0.018
H15	2.601	-1.172	-0.849	-0.059	-0.018	0.025
H16	-0.434	-0.027	-1.357	0.041	-0.048	-0.005
H17	-1.493	-1.042	-0.380	0.026	-0.044	-0.011
H18	0.164	-0.905	1.517	-0.004	-0.012	0.006
H19	1.152	0.185	0.558	0.012	0.005	-0.004
H20	-0.745	1.818	0.440	-0.001	0.015	-0.006
H21	-1.699	0.746	1.501	0.006	0.004	-0.002
H22	-1.012	3.738	1.870	0.002	-0.008	0.008
H23	-2.029	2.802	3.020	0.000	-0.005	0.000
H24	-0.669	3.785	3.619	0.003	0.014	0.017